# Bond strengths, calculated (isolated molecules, 298.15 K, machine-learned potential, ±0.5 kcal/mol)

## CC(C)(C)c1ccncc1CN

| bond | radicals formed | bond dissociation enthalpy (kcal/mol) |
| --- | --- | --- |
| C-C | methyl radical, [CH3] + C[C](C)c1ccncc1CN | 75.8 |
| C-C | tert-butyl radical, C[C](C)C + NCc1[c]ccnc1 | 93.5 |
| C-C | CC(C)(C)c1[c]cncc1 + [CH2]N | 89.6 |
| C-N | [CH2]c1cnccc1C(C)(C)C + amino radical, [NH2] | 72.3 |
| C-H | [CH2]C(C)(C)c1ccncc1CN + hydrogen atom, [H] | 100.2 |
| C-H | CC(C)(C)c1[c]cncc1CN + hydrogen atom, [H] | 110.6 |
| C-H | CC(C)(C)c1c[c]ncc1CN + hydrogen atom, [H] | 107.6 |
| C-H | CC(C)(C)c1ccn[c]c1CN + hydrogen atom, [H] | 106.4 |
| C-H | CC(C)(C)c1ccncc1[CH]N + hydrogen atom, [H] | 80.6 |
| N-H | CC(C)(C)c1ccncc1C[NH] + hydrogen atom, [H] | 100.0 |

## CC(C)(C)c1ccncc1CO

| bond | radicals formed | bond dissociation enthalpy (kcal/mol) |
| --- | --- | --- |
| C-C | methyl radical, [CH3] + C[C](C)c1ccncc1CO | 74.8 |
| C-C | tert-butyl radical, C[C](C)C + OCc1[c]ccnc1 | 94.5 |
| C-C | CC(C)(C)c1[c]cncc1 + [CH2]O | 93.7 |
| C-O | [CH2]c1cnccc1C(C)(C)C + hydroxyl radical, [OH] | 80.8 |
| C-H | [CH2]C(C)(C)c1ccncc1CO + hydrogen atom, [H] | 100.7 |
| C-H | CC(C)(C)c1[c]cncc1CO + hydrogen atom, [H] | 110.9 |
| C-H | CC(C)(C)c1c[c]ncc1CO + hydrogen atom, [H] | 107.5 |
| C-H | CC(C)(C)c1ccn[c]c1CO + hydrogen atom, [H] | 106.5 |
| C-H | CC(C)(C)c1ccncc1[CH]O + hydrogen atom, [H] | 83.8 |
| O-H | CC(C)(C)c1ccncc1C[O] + hydrogen atom, [H] | 106.8 |